Distorted molecules: computed positions (Å) and forces (kcal/mol/Å, ±0.2); atoms in the order of the SMILES, hydrogens last

# C/C=C(\O)CCN

Energy above the relaxed shape: 143.5 kcal/mol

C1: at (2.746, 0.916, 0.525); force (-16.1, 108.4, 9.1)
C2: at (1.252, 0.928, 0.698); force (370.9, 227.6, 400.5)
C3: at (0.465, 0.468, 0.058); force (-360.0, -213.2, -353.5)
O4: at (0.867, -0.059, -1.223); force (-120.9, -44.2, -0.9)
C5: at (-1.024, 0.434, 0.336); force (-6.8, 30.9, -6.2)
C6: at (-1.569, -0.930, 0.302); force (-259.8, 181.0, -236.8)
N7: at (-1.726, -1.433, -1.385); force (173.5, -7.1, 131.0)
H8: at (3.328, 0.546, 1.307); force (9.7, -30.7, 29.5)
H9: at (3.180, 2.027, 0.504); force (-26.0, -46.2, -7.6)
H10: at (2.898, 0.490, -0.389); force (26.1, -28.5, -51.4)
H11: at (0.896, 1.298, 1.738); force (16.3, -6.8, -39.3)
H12: at (-0.133, -0.602, -1.533); force (85.4, 34.4, 16.1)
H13: at (-1.616, 1.149, -0.308); force (17.6, -21.1, 4.3)
H14: at (-1.238, 0.825, 1.331); force (9.3, 0.8, 5.9)
H15: at (-2.756, -1.000, 0.515); force (65.4, 11.1, 4.4)
H16: at (-1.154, -1.547, 0.758); force (160.0, -228.1, 159.4)
H17: at (-1.826, -2.391, -1.322); force (-24.8, -44.1, -10.6)
H18: at (-2.350, -0.840, -1.658); force (-119.8, 75.7, -53.8)

# CN(C)C[C@@H](CO)C1CCC1

Energy above the relaxed shape: 5.9 kcal/mol

C1: at (-0.577, -2.471, 2.242); force (0.6, 0.6, 0.5)
N2: at (0.313, -1.685, 1.401); force (-0.3, -0.5, 1.4)
C3: at (1.342, -1.067, 2.226); force (0.6, -0.1, -0.7)
C4: at (-0.456, -0.670, 0.677); force (1.8, -5.3, -6.0)
C5: at (0.293, -0.030, -0.488); force (7.6, 4.0, -18.7)
C6: at (0.756, -1.033, -1.584); force (-60.9, -67.4, 111.7)
O7: at (1.693, -1.972, -1.023); force (5.9, 9.4, -18.2)
C8: at (-0.588, 1.018, -1.140); force (-0.3, 2.5, 2.5)
C9: at (-0.970, 2.286, -0.339); force (-0.6, 0.6, 0.1)
C10: at (-0.830, 3.098, -1.645); force (-0.3, -0.5, -0.1)
C11: at (0.029, 1.948, -2.212); force (0.6, -0.4, 0.4)
H12: at (-1.100, -1.846, 2.981); force (0.0, -0.4, -0.1)
H13: at (-1.320, -2.970, 1.624); force (-0.3, -0.3, -0.2)
H14: at (-0.003, -3.227, 2.775); force (-0.2, 0.3, -0.2)
H15: at (1.887, -1.841, 2.763); force (-0.2, 0.2, -0.1)
H16: at (2.050, -0.526, 1.602); force (-0.2, -0.3, 0.2)
H17: at (0.910, -0.370, 2.958); force (-0.1, 0.3, 0.4)
H18: at (-1.346, -1.162, 0.272); force (0.3, 0.0, 0.4)
H19: at (-0.808, 0.110, 1.373); force (0.7, 0.3, -1.4)
H20: at (1.195, 0.471, -0.120); force (-0.3, 1.2, 1.1)
H21: at (-0.172, -1.613, -1.861); force (16.5, 13.4, -5.6)
H22: at (1.158, -0.578, -2.381); force (36.0, 35.7, -63.7)
H23: at (1.355, -2.266, -0.162); force (-6.6, 6.4, -3.2)
H24: at (-1.493, 0.549, -1.537); force (0.0, -0.2, -0.1)
H25: at (-1.929, 2.302, 0.176); force (0.0, 0.1, -0.1)
H26: at (-0.181, 2.540, 0.370); force (0.0, -0.1, -0.2)
H27: at (-0.381, 4.086, -1.584); force (0.1, 0.4, 0.0)
H28: at (-1.783, 3.172, -2.166); force (0.2, 0.0, 0.1)
H29: at (-0.096, 1.678, -3.258); force (-0.1, 0.2, -0.3)
H30: at (1.089, 2.108, -2.008); force (-0.4, 0.1, -0.1)